Reaction enthalpies from bond strengths (computed, gas phase, 298.15 K, bond dissociation enthalpies in kcal/mol, ±0.6 kcal/mol)

O=[N+]([O-])c1cccc(CCC(F)(F)F)c1 + O (water) → O=[N+]([O-])c1cccc(CCO)c1 + FC(F)F (fluoroform): ΔH 18.1 kcal/mol
  broken: C-C in O=[N+]([O-])c1cccc(CCC(F)(F)F)c1 101.2, O-H in O (water) 118.6
  formed: C-O in O=[N+]([O-])c1cccc(CCO)c1 95.1, C-H in FC(F)F (fluoroform) 106.6